Computed tautomers (gas phase, 298.15 K, machine-learned potential, ±0.5 kcal/mol)

tautomer A: tautomer B; ΔH (A to B) (kcal/mol); ΔG (A to B) (kcal/mol)
O=CCC(CCC1CC1)=[N+]([O-])O: O=CCC(CCC1CC1)[N+](=O)[O-]; -11.6; -11.2
[O-][N+](O)=C(C=CO)CCC1CC1: O=CCC(CCC1CC1)[N+](=O)[O-]; -15.3; -15.5
O=[N+]([O-])C(C=CO)CCC1CC1: O=CCC(CCC1CC1)[N+](=O)[O-]; -7.8; -7.7
C=CC1CC(OC(=C)O)CO1: C=CC1CC(OC(C)=O)CO1; -26.4; -27.4